**Calculated reaction enthalpies from bond strengths (isolated molecules, 298.15 K, bond dissociation enthalpies in kJ/mol, ±2 kJ/mol)**

C=CCC(O)C=CCN + S → NCC=CS + C=CCCO; broken C-C in C=CCC(O)C=CCN 406.9, S-H in S 380.5; formed C-S in NCC=CS 364.0, C-H in C=CCCO 396.6; ΔH 787.4 - 760.6 = 26.8 kJ/mol